Computed positions (Å), displacements from the relaxed shape (Å), forces (kcal/mol/Å, ±0.2) and work on the way back, half of force times distance (kcal/mol), a distorted molecule. Atoms in the order of the SMILES, hydrogens last

N#C[C@@H](O)[C@H](O)CN

16
positions, displacements, forces, work
N 2.904 0.957 0.918 0.001 0.010 -0.011 17.3 -3.0 8.9 0.1
C 1.897 1.070 0.377 0.004 0.004 -0.004 -24.4 6.0 -10.3 0.0
C 0.556 1.139 -0.259 -0.021 0.008 0.009 23.0 -26.9 4.8 0.3
O 0.657 1.967 -1.375 0.002 -0.028 -0.002 -3.1 4.2 -5.7 0.1
C 0.141 -0.325 -0.676 0.013 -0.056 0.038 -12.0 59.4 -22.3 2.2
O -1.024 -0.108 -1.446 0.026 -0.002 0.030 -1.1 -8.1 -13.3 0.2
C -0.112 -1.248 0.449 0.015 -0.031 -0.001 -24.2 -6.2 3.4 0.1
N -1.373 -0.776 1.108 -0.023 0.022 -0.032 8.4 -29.8 2.0 0.5
H -0.131 1.520 0.492 0.008 0.008 0.022 -7.0 2.5 1.1 0.0
H -0.106 1.792 -1.945 0.005 0.021 -0.029 2.0 -3.8 7.0 0.1
H 0.870 -0.642 -1.388 -0.025 0.031 -0.013 17.1 -12.0 -4.0 0.4
H -1.751 -0.154 -0.824 0.014 -0.013 -0.001 -8.5 -0.2 8.8 0.1
H 0.760 -1.242 1.089 0.009 0.025 -0.008 3.3 -8.8 8.6 0.1
H -0.309 -2.243 0.012 -0.016 -0.035 -0.022 5.6 8.7 10.8 0.3
H -1.150 -0.165 1.876 0.000 -0.010 -0.018 0.8 4.5 4.6 0.1
H -1.819 -1.598 1.530 0.002 -0.007 -0.021 2.8 13.4 -4.3 0.0

Sum of the work: 4.5 kcal/mol. Energy above the relaxed shape: 4.5 kcal/mol